## Computed tautomers (isolated molecules, 298.15 K, ±0.7 kcal/mol)

tautomer A: tautomer B, ΔH (A to B) (kcal/mol), ΔG (A to B) (kcal/mol), B at equilibrium (%)
COC(=O)C1OC1c1ccc(C#N)cc1: COC(O)=C1OC1c1ccc(C#N)cc1, 39.4, 38.7, <1